# Conformers, calculated (isolated molecules, atoms numbered as in the SMILES, hydrogens last, ±0.4 kJ/mol)

## FC(F)(F)O[SiH2]OC[C@@H]1CO1

conformer	shape	energy above the lowest (kJ/mol)
1	F1-C2-O5-Si6 149°; C2-O5-Si6-O7 -77°; O5-Si6-O7-C8 143°; Si6-O7-C8-C9 61°; O7-C8-C9-C10 31°	0.00
2	F1-C2-O5-Si6 -81°; C2-O5-Si6-O7 58°; O5-Si6-O7-C8 81°; Si6-O7-C8-C9 -68°; O7-C8-C9-C10 145°	8.74
3	F1-C2-O5-Si6 -93°; C2-O5-Si6-O7 -73°; O5-Si6-O7-C8 -73°; Si6-O7-C8-C9 106°; O7-C8-C9-C10 20°	9.23
4	F1-C2-O5-Si6 -33°; C2-O5-Si6-O7 82°; O5-Si6-O7-C8 -81°; Si6-O7-C8-C9 -155°; O7-C8-C9-C10 -94°	12.30
5	F1-C2-O5-Si6 -57°; C2-O5-Si6-O7 -153°; O5-Si6-O7-C8 80°; Si6-O7-C8-C9 -69°; O7-C8-C9-C10 147°	12.74

## C=C(F)n1nnc(NB(O)OC)n1

conformer	shape	energy above the lowest (kJ/mol)
1	C1-C2-N4-N5 -31°; N6-C7-N8-B9 -1°; C7-N8-B9-O10 -1°; N8-B9-O10-H17 1°; N8-B9-O11-C12 179°; hydrogen bond O10-H···N6 1.98 Å	0.00
2	C1-C2-N4-N5 -175°; N6-C7-N8-B9 -178°; C7-N8-B9-O10 -1°; N8-B9-O10-H17 0°; N8-B9-O11-C12 -180°; hydrogen bond O10-H···N13 2.02 Å	1.39
3	C1-C2-N4-N5 -177°; N6-C7-N8-B9 -174°; C7-N8-B9-O10 -151°; N8-B9-O10-H17 -172°; N8-B9-O11-C12 19°	30.20
4	C1-C2-N4-N5 -177°; N6-C7-N8-B9 -9°; C7-N8-B9-O10 152°; N8-B9-O10-H17 173°; N8-B9-O11-C12 -16°	30.38
5	C1-C2-N4-N5 -177°; N6-C7-N8-B9 6°; C7-N8-B9-O10 -180°; N8-B9-O10-H17 -179°; N8-B9-O11-C12 180°	33.02

## Cc1ccc(CB[Si](C)(C)C)cc1

conformer	shape	energy above the lowest (kJ/mol)
1	C4-C5-C6-B7 77°; C5-C6-B7-Si8 86°; C6-B7-Si8-C9 133°	0.00
2	C4-C5-C6-B7 78°; C5-C6-B7-Si8 88°; C6-B7-Si8-C9 11°	0.00
3	C4-C5-C6-B7 -98°; C5-C6-B7-Si8 86°; C6-B7-Si8-C9 129°	0.10
4	C4-C5-C6-B7 78°; C5-C6-B7-Si8 88°; C6-B7-Si8-C9 9°	0.12
5	C4-C5-C6-B7 90°; C5-C6-B7-Si8 -4°; C6-B7-Si8-C9 1°	8.79

## NCCCCCCO

conformer	shape	energy above the lowest (kJ/mol)
1	H9-N1-C2-C3 -175°; N1-C2-C3-C4 -46°; C2-C3-C4-C5 -57°; C3-C4-C5-C6 159°; C4-C5-C6-C7 -60°; hydrogen bond O8-H···N1 2.03 Å	0.00
2	H9-N1-C2-C3 172°; N1-C2-C3-C4 53°; C2-C3-C4-C5 63°; C3-C4-C5-C6 -81°; C4-C5-C6-C7 -65°; hydrogen bond O8-H···N1 1.96 Å	8.61
3	H9-N1-C2-C3 -58°; N1-C2-C3-C4 180°; C2-C3-C4-C5 -180°; C3-C4-C5-C6 -180°; C4-C5-C6-C7 -180°	13.80
4	H9-N1-C2-C3 -174°; N1-C2-C3-C4 65°; C2-C3-C4-C5 -179°; C3-C4-C5-C6 180°; C4-C5-C6-C7 -179°	13.85
5	H9-N1-C2-C3 -62°; N1-C2-C3-C4 -56°; C2-C3-C4-C5 -60°; C3-C4-C5-C6 -175°; C4-C5-C6-C7 -179°	14.79